Computed bond dissociation enthalpy by substituent (isolated molecules, 298.15 K, ±0.02 eV)

{"substituent": "methoxy", "molecule": "COc1ccc(C)cc1", "product": "COc1c[c]c(C)cc1 + [H]", "bond_dissociation_enthalpy_ev": 4.867}
{"substituent": "methyl", "molecule": "Cc1ccc(C)cc1", "product": "Cc1[c]cc(C)cc1 + [H]", "bond_dissociation_enthalpy_ev": 4.871}
{"substituent": "hydroxymethyl", "molecule": "Cc1ccc(CO)cc1", "product": "Cc1[c]cc(CO)cc1 + [H]", "bond_dissociation_enthalpy_ev": 4.873}
{"substituent": "4-methylphenyl", "molecule": "Cc1ccc(-c2ccc(C)cc2)cc1", "product": "Cc1[c]cc(-c2ccc(C)cc2)cc1 + [H]", "bond_dissociation_enthalpy_ev": 4.873}
{"substituent": "2-hydroxyethyl", "molecule": "Cc1ccc(CCO)cc1", "product": "Cc1[c]cc(CCO)cc1 + [H]", "bond_dissociation_enthalpy_ev": 4.878}
{"substituent": "fluoromethyl", "molecule": "Cc1ccc(CF)cc1", "product": "Cc1[c]cc(CF)cc1 + [H]", "bond_dissociation_enthalpy_ev": 4.881}
{"substituent": "propynyl", "molecule": "CC#Cc1ccc(C)cc1", "product": "CC#Cc1c[c]c(C)cc1 + [H]", "bond_dissociation_enthalpy_ev": 4.881}
{"substituent": "carboxymethyl", "molecule": "Cc1ccc(CC(=O)O)cc1", "product": "Cc1[c]cc(CC(=O)O)cc1 + [H]", "bond_dissociation_enthalpy_ev": 4.883}
{"substituent": "cyanomethyl", "molecule": "Cc1ccc(CC#N)cc1", "product": "Cc1[c]cc(CC#N)cc1 + [H]", "bond_dissociation_enthalpy_ev": 4.893}
{"substituent": "carboxy", "molecule": "Cc1ccc(C(=O)O)cc1", "product": "Cc1[c]cc(C(=O)O)cc1 + [H]", "bond_dissociation_enthalpy_ev": 4.896}
{"substituent": "azidocarbonyl", "molecule": "Cc1ccc(C(=O)N=[N+]=[N-])cc1", "product": "Cc1[c]cc(C(=O)N=[N+]=[N-])cc1 + [H]", "bond_dissociation_enthalpy_ev": 4.900}
{"substituent": "peroxycarboxy", "molecule": "Cc1ccc(C(=O)OO)cc1", "product": "Cc1[c]cc(C(=O)OO)cc1 + [H]", "bond_dissociation_enthalpy_ev": 4.906}

{"substituent": "carbamoyl", "molecule": "NC(=O)c1cncc(Cl)c1", "product": "NC(=O)c1[c]ncc(Cl)c1 + [H]", "bond_dissociation_enthalpy_ev": 4.581}
{"substituent": "methoxy", "molecule": "COc1cncc(Cl)c1", "product": "COc1[c]ncc(Cl)c1 + [H]", "bond_dissociation_enthalpy_ev": 4.618}
{"substituent": "cyclopropyl", "molecule": "Clc1cncc(C2CC2)c1", "product": "Clc1cn[c]c(C2CC2)c1 + [H]", "bond_dissociation_enthalpy_ev": 4.622}
{"substituent": "amino", "molecule": "Nc1cncc(Cl)c1", "product": "Nc1[c]ncc(Cl)c1 + [H]", "bond_dissociation_enthalpy_ev": 4.646}
{"substituent": "methylthio", "molecule": "CSc1cncc(Cl)c1", "product": "CSc1[c]ncc(Cl)c1 + [H]", "bond_dissociation_enthalpy_ev": 4.646}
{"substituent": "acetyl", "molecule": "CC(=O)c1cncc(Cl)c1", "product": "CC(=O)c1[c]ncc(Cl)c1 + [H]", "bond_dissociation_enthalpy_ev": 4.649}
{"substituent": "isopropyl", "molecule": "CC(C)c1cncc(Cl)c1", "product": "CC(C)c1[c]ncc(Cl)c1 + [H]", "bond_dissociation_enthalpy_ev": 4.652}
{"substituent": "ethyl", "molecule": "CCc1cncc(Cl)c1", "product": "CCc1[c]ncc(Cl)c1 + [H]", "bond_dissociation_enthalpy_ev": 4.669}
{"substituent": "mercapto", "molecule": "Sc1cncc(Cl)c1", "product": "Sc1[c]ncc(Cl)c1 + [H]", "bond_dissociation_enthalpy_ev": 4.679}
{"substituent": "acetoxy", "molecule": "CC(=O)Oc1cncc(Cl)c1", "product": "CC(=O)Oc1[c]ncc(Cl)c1 + [H]", "bond_dissociation_enthalpy_ev": 4.723}
{"substituent": "ethynyl", "molecule": "C#Cc1cncc(Cl)c1", "product": "C#Cc1[c]ncc(Cl)c1 + [H]", "bond_dissociation_enthalpy_ev": 4.732}
{"substituent": "carboxy", "molecule": "O=C(O)c1cncc(Cl)c1", "product": "O=C(O)c1[c]ncc(Cl)c1 + [H]", "bond_dissociation_enthalpy_ev": 4.738}

{"substituent": "ethynyl", "molecule": "C#CCc1cccc(OP(=O)(OC)OC)c1", "product": "C#C[CH]c1cccc(OP(=O)(OC)OC)c1 + [H]", "bond_dissociation_enthalpy_ev": 3.454}
{"substituent": "methylthio", "molecule": "COP(=O)(OC)Oc1cccc(CSC)c1", "product": "COP(=O)(OC)Oc1cccc([CH]SC)c1 + [H]", "bond_dissociation_enthalpy_ev": 3.641}
{"substituent": "mercapto", "molecule": "COP(=O)(OC)Oc1cccc(CS)c1", "product": "COP(=O)(OC)Oc1cccc([CH]S)c1 + [H]", "bond_dissociation_enthalpy_ev": 3.671}
{"substituent": "chloro", "molecule": "COP(=O)(OC)Oc1cccc(CCl)c1", "product": "COP(=O)(OC)Oc1cccc([CH]Cl)c1 + [H]", "bond_dissociation_enthalpy_ev": 3.762}
{"substituent": "fluoro", "molecule": "COP(=O)(OC)Oc1cccc(CF)c1", "product": "COP(=O)(OC)Oc1cccc([CH]F)c1 + [H]", "bond_dissociation_enthalpy_ev": 3.785}
{"substituent": "nitro", "molecule": "COP(=O)(OC)Oc1cccc(C[N+](=O)[O-])c1", "product": "COP(=O)(OC)Oc1cccc([CH][N+](=O)[O-])c1 + [H]", "bond_dissociation_enthalpy_ev": 3.824}
{"substituent": "H", "molecule": "COP(=O)(OC)Oc1cccc(C)c1", "product": "[CH2]c1cccc(OP(=O)(OC)OC)c1 + [H]", "bond_dissociation_enthalpy_ev": 3.895}